Bond dissociation enthalpies of C=CC(C)Br, calculated (gas phase, 298.15 K, from a machine-learned potential, ±1.7 kJ/mol)

bond	radicals formed	bond dissociation enthalpy (kJ/mol)
C-Br	C=C[CH]C + bromine atom ([Br])	236
C-C	C=C[CH]Br + methyl radical ([CH3])	319
C-H	C=C[C](C)Br + hydrogen atom ([H])	356
C-C	vinyl radical ([CH]=C) + C[CH]Br	416
C-H	[CH2]C(Br)C=C + hydrogen atom ([H])	417
C-H	C=[C]C(C)Br + hydrogen atom ([H])	461
C-H	[CH]=CC(C)Br + hydrogen atom ([H])	467